**Calculated isomers of C3H2BrF3 (isolated molecules, 298.15 K, machine-learned potential, ±0.7 kJ/mol)**

{"isomer": "FC(F)(F)/C=C/Br", "delta_h_relative_to_the_lowest_isomer_listed_kj_per_mol": 0}
{"isomer": "FC(F)(F)/C=C\\Br", "delta_h_relative_to_the_lowest_isomer_listed_kj_per_mol": 14}